**Bond lengths and angles of CC(=O)OCc1cccc([Si](C)(C)C)c1, calculated (isolated molecules, atoms numbered as in the SMILES, hydrogens last)**

| bond | length (Å) |
| --- | --- |
| C1-C2 | 1.499 |
| C2=O3 | 1.205 |
| C2-O4 | 1.346 |
| O4-C5 | 1.445 |
| C5-C6 | 1.500 |
| C6:C7 | 1.395 |
| C7:C8 | 1.388 |
| C8:C9 | 1.392 |
| C9:C10 | 1.399 |
| C10-Si11 | 1.875 |
| Si11-C12 | 1.867 |
| Si11-C13 | 1.867 |
| Si11-C14 | 1.868 |
| C10:C15 | 1.401 |
| C15:C6 | 1.393 |

| angle | value (degrees) |
| --- | --- |
| C1-C2-O3 | 125.3 |
| C1-C2-O4 | 110.8 |
| O3-C2-O4 | 123.9 |
| C2-O4-C5 | 115.7 |
| O4-C5-C6 | 111.3 |
| C5-C6-C7 | 120.1 |
| C5-C6-C15 | 120.7 |
| C7-C6-C15 | 119.2 |
| C6-C7-C8 | 120.2 |
| C7-C8-C9 | 119.9 |
| C8-C9-C10 | 121.2 |
| C9-C10-Si11 | 122.9 |
| C9-C10-C15 | 117.7 |
| Si11-C10-C15 | 119.4 |